Proton affinities of CC#CC1CCC=CC1c1ccc(OC)cc1 (calculated, gas phase, 298.15 K, machine-learned potential, ±0.6 kcal/mol):

{"ion_formed": "CC#CC1CCC=CC1c1ccc([OH+]C)cc1", "atom": "O", "proton_affinity_kcal_per_mol": 192.3}